Computed deprotonation enthalpies (gas phase, 298.15 K, machine-learned potential, ±0.5 kcal/mol):

COC(=O)C1CN1CCO:

ion formed: atom; deprotonation enthalpy (kcal/mol)
- COC(=O)C1CN1CC[O-]: O; 370.9
- COC(=O)[C-]1CN1CCO: C; 372.3

COC(=O)C1CN1c1ccc(C)cc1:

- COC(=O)[C-]1CN1c1ccc(C)cc1: C; 374.0

COC(=O)C1CN1c1ccc(Cl)cc1:

- COC(=O)[C-]1CN1c1ccc(Cl)cc1: C; 369.4

COC1CN1CC#N:

- COC1CN1[CH-]C#N: C; 368.1